# Conformers of C[Si](C)(C)NC(=O)NC(F)F, computed (isolated molecules, atoms numbered as in the SMILES, hydrogens last, from a machine-learned potential, ±0.004 eV)

| conformer | shape | energy above the lowest (eV) |
| --- | --- | --- |
| 1 | C1-Si2-N5-C6 -61°; Si2-N5-C6-O7 0°; N5-C6-N8-C9 -171°; C6-N8-C9-F10 101° | 0.000 |
| 2 | C1-Si2-N5-C6 -180°; Si2-N5-C6-O7 -2°; N5-C6-N8-C9 -22°; C6-N8-C9-F10 65° | 0.048 |
| 3 | C1-Si2-N5-C6 -60°; Si2-N5-C6-O7 0°; N5-C6-N8-C9 25°; C6-N8-C9-F10 161° | 0.089 |
| 4 | C1-Si2-N5-C6 -176°; Si2-N5-C6-O7 158°; N5-C6-N8-C9 -175°; C6-N8-C9-F10 -144° | 0.090 |